Effects of one substituent (computed, gas phase, 298.15 K, ±3 kJ/mol):

Bond dissociation enthalpy:

substituent,molecule,product,bond dissociation enthalpy (kJ/mol)
carbamoyl,NC(=O)c1cccc(OCF)c1,NC(=O)c1[c]c(OCF)ccc1 + [H],468.3
tert-butyl,CC(C)(C)c1cccc(OCF)c1,CC(C)(C)c1[c]c(OCF)ccc1 + [H],468.8
dimethylamino,CN(C)c1cccc(OCF)c1,CN(C)c1[c]c(OCF)ccc1 + [H],468.9
isopropyl,CC(C)c1cccc(OCF)c1,CC(C)c1[c]c(OCF)ccc1 + [H],471.6
acetyl,CC(=O)c1cccc(OCF)c1,CC(=O)c1[c]c(OCF)ccc1 + [H],471.9
acetamido,CC(=O)Nc1cccc(OCF)c1,CC(=O)Nc1[c]c(OCF)ccc1 + [H],472.2
methylthio,CSc1cccc(OCF)c1,CSc1[c]c(OCF)ccc1 + [H],472.3
vinyl,C=Cc1cccc(OCF)c1,C=Cc1[c]c(OCF)ccc1 + [H],472.9
aminomethyl,NCc1cccc(OCF)c1,NCc1[c]c(OCF)ccc1 + [H],473.3
phenyl,FCOc1cccc(-c2ccccc2)c1,FCOc1[c]c(-c2ccccc2)ccc1 + [H],473.4
ethyl,CCc1cccc(OCF)c1,CCc1[c]c(OCF)ccc1 + [H],473.8
methyl,Cc1cccc(OCF)c1,Cc1[c]c(OCF)ccc1 + [H],474.0
H,FCOc1ccccc1,FCOc1[c]cccc1 + [H],474.4
hydroxymethyl,OCc1cccc(OCF)c1,OCc1[c]c(OCF)ccc1 + [H],474.4
cyclopropyl,FCOc1cccc(C2CC2)c1,FCOc1[c]c(C2CC2)ccc1 + [H],475.2
mercapto,FCOc1cccc(S)c1,FCOc1[c]c(S)ccc1 + [H],475.3
benzyl,FCOc1cccc(Cc2ccccc2)c1,FCOc1[c]c(Cc2ccccc2)ccc1 + [H],475.5
methoxy,COc1cccc(OCF)c1,COc1[c]c(OCF)ccc1 + [H],475.7
acetoxy,CC(=O)Oc1cccc(OCF)c1,CC(=O)Oc1[c]c(OCF)ccc1 + [H],475.8
amino,Nc1cccc(OCF)c1,Nc1[c]c(OCF)ccc1 + [H],477.7
formyl,O=Cc1cccc(OCF)c1,O=Cc1[c]c(OCF)ccc1 + [H],478.1
methoxycarbonyl,COC(=O)c1cccc(OCF)c1,COC(=O)c1[c]c(OCF)ccc1 + [H],478.6
hydroxy,Oc1cccc(OCF)c1,Oc1[c]c(OCF)ccc1 + [H],479.2
carboxy,O=C(O)c1cccc(OCF)c1,O=C(O)c1[c]c(OCF)ccc1 + [H],479.3
bromo,FCOc1cccc(Br)c1,FCOc1[c]c(Br)ccc1 + [H],479.9
ethynyl,C#Cc1cccc(OCF)c1,C#Cc1[c]c(OCF)ccc1 + [H],480.1
methylsulfonyl,CS(=O)(=O)c1cccc(OCF)c1,CS(=O)(=O)c1[c]c(OCF)ccc1 + [H],480.6
trifluoromethyl,FCOc1cccc(C(F)(F)F)c1,FCOc1[c]c(C(F)(F)F)ccc1 + [H],480.8
chloro,FCOc1cccc(Cl)c1,FCOc1[c]c(Cl)ccc1 + [H],482.2
cyano,N#Cc1cccc(OCF)c1,N#Cc1[c]c(OCF)ccc1 + [H],482.5
fluoro,FCOc1cccc(F)c1,FCOc1[c]c(F)ccc1 + [H],486.5
nitro,O=[N+]([O-])c1cccc(OCF)c1,O=[N+]([O-])c1[c]c(OCF)ccc1 + [H],486.5

Hydrolysis of the C(=O)-O bond with O:

substituent,molecule,product,reaction enthalpy (kJ/mol)
aminomethyl,NCCNC(=O)OCC1CC1,NCCNC(=O)O + OCC1CC1,13.8
carboxy,O=C(O)CNC(=O)OCC1CC1,O=C(O)CNC(=O)O + OCC1CC1,14.0
methoxy,COCNC(=O)OCC1CC1,COCNC(=O)O + OCC1CC1,14.5
bromo,O=C(NCBr)OCC1CC1,O=C(O)NCBr + OCC1CC1,14.6
cyclopropyl,O=C(NCC1CC1)OCC1CC1,O=C(O)NCC1CC1 + OCC1CC1,14.9
vinyl,C=CCNC(=O)OCC1CC1,C=CCNC(=O)O + OCC1CC1,14.9
isopropyl,CC(C)CNC(=O)OCC1CC1,CC(C)CNC(=O)O + OCC1CC1,15.0
H,CNC(=O)OCC1CC1,CNC(=O)O + OCC1CC1,15.1
hydroxymethyl,O=C(NCCO)OCC1CC1,O=C(O)NCCO + OCC1CC1,15.2
methyl,CCNC(=O)OCC1CC1,CCNC(=O)O + OCC1CC1,15.3
tert-butyl,CC(C)(C)CNC(=O)OCC1CC1,CC(C)(C)CNC(=O)O + OCC1CC1,15.4
acetyl,CC(=O)CNC(=O)OCC1CC1,CC(=O)CNC(=O)O + OCC1CC1,15.5
dimethylamino,CN(C)CNC(=O)OCC1CC1,CN(C)CNC(=O)O + OCC1CC1,15.7
amino,NCNC(=O)OCC1CC1,NCNC(=O)O + OCC1CC1,15.8
formyl,O=CCNC(=O)OCC1CC1,O=CCNC(=O)O + OCC1CC1,15.8
ethyl,CCCNC(=O)OCC1CC1,CCCNC(=O)O + OCC1CC1,16.0
hydroxy,O=C(NCO)OCC1CC1,O=C(O)NCO + OCC1CC1,16.0
fluoro,O=C(NCF)OCC1CC1,O=C(O)NCF + OCC1CC1,16.0
acetamido,CC(=O)NCNC(=O)OCC1CC1,CC(=O)NCNC(=O)O + OCC1CC1,16.2
ethynyl,C#CCNC(=O)OCC1CC1,C#CCNC(=O)O + OCC1CC1,16.3
phenyl,O=C(NCc1ccccc1)OCC1CC1,O=C(O)NCc1ccccc1 + OCC1CC1,16.5
methylthio,CSCNC(=O)OCC1CC1,CSCNC(=O)O + OCC1CC1,16.7
carbamoyl,NC(=O)CNC(=O)OCC1CC1,NC(=O)CNC(=O)O + OCC1CC1,17.0
mercapto,O=C(NCS)OCC1CC1,O=C(O)NCS + OCC1CC1,17.2
trifluoromethyl,O=C(NCC(F)(F)F)OCC1CC1,O=C(O)NCC(F)(F)F + OCC1CC1,17.6
chloro,O=C(NCCl)OCC1CC1,O=C(O)NCCl + OCC1CC1,18.0
benzyl,O=C(NCCc1ccccc1)OCC1CC1,O=C(O)NCCc1ccccc1 + OCC1CC1,18.4
methylsulfonyl,CS(=O)(=O)CNC(=O)OCC1CC1,CS(=O)(=O)CNC(=O)O + OCC1CC1,18.4
cyano,N#CCNC(=O)OCC1CC1,N#CCNC(=O)O + OCC1CC1,18.4
nitro,O=C(NC[N+](=O)[O-])OCC1CC1,O=C(O)NC[N+](=O)[O-] + OCC1CC1,19.3

substituent,molecule,product,reaction enthalpy (kJ/mol)
methylsulfonyl,C=CC(OC(=O)CC=O)S(C)(=O)=O,C=CC(O)S(C)(=O)=O + O=CCC(=O)O,-2.8
bromo,C=CC(Br)OC(=O)CC=O,C=CC(O)Br + O=CCC(=O)O,1.0
2-oxopropyl,C=CC(CC(C)=O)OC(=O)CC=O,C=CC(O)CC(C)=O + O=CCC(=O)O,7.2
fluoromethyl,C=CC(CF)OC(=O)CC=O,C=CC(O)CF + O=CCC(=O)O,7.5
hydroxy,C=CC(O)OC(=O)CC=O,C=CC(O)O + O=CCC(=O)O,13.4
H,C=CCOC(=O)CC=O,C=CCO + O=CCC(=O)O,17.2
dimethylamino,C=CC(OC(=O)CC=O)N(C)C,C=CC(O)N(C)C + O=CCC(=O)O,18.2
4-aminophenyl,C=CC(OC(=O)CC=O)c1ccc(N)cc1,C=CC(O)c1ccc(N)cc1 + O=CCC(=O)O,18.4